**Electron affinities of radicals, calculated (isolated molecules, 298.15 K, from a machine-learned potential, ±0.5 kcal/mol)**

radical,anion,electron affinity (kcal/mol)
Cc1nc([S])cs1,Cc1nc([S-])cs1,53.2
N#Cc1csc(C[O])n1,N#Cc1csc(C[O-])n1,69.5
N#Cc1csc([NH])n1,N#Cc1csc([NH-])n1,64.3